Relaxed molecules: computed positions (Å); atoms in the order of the SMILES, hydrogens last

# CC#CC/C(=N\CCF)OC

Positions:
C1 -3.665 0.207 -1.725
C2 -2.529 0.556 -0.878
C3 -1.597 0.849 -0.172
C4 -0.451 1.177 0.676
C5 0.362 -0.054 1.022
N6 1.170 -0.701 0.295
C7 1.410 -0.247 -1.060
C8 2.727 0.482 -1.146
F9 2.636 1.694 -0.465
O10 0.117 -0.432 2.290
C11 0.805 -1.603 2.726
H12 -4.225 -0.623 -1.296
H13 -4.342 1.053 -1.831
H14 -3.330 -0.087 -2.718
H15 0.195 1.898 0.177
H16 -0.792 1.623 1.608
H17 1.478 -1.124 -1.705
H18 0.618 0.390 -1.461
H19 3.521 -0.096 -0.678
H20 2.982 0.707 -2.181
H21 1.881 -1.451 2.681
H22 0.480 -1.764 3.748
H23 0.546 -2.451 2.097

# OC[C@@H](c1ccccc1)C(F)(F)F

Positions:
O1 0.725 -1.283 -2.312
C2 1.198 -0.013 -1.920
C3 0.129 0.749 -1.131
C4 -0.281 0.011 0.122
C5 -1.615 -0.344 0.308
C6 -2.014 -1.050 1.437
C7 -1.077 -1.411 2.397
C8 0.258 -1.064 2.220
C9 0.656 -0.361 1.089
C10 0.585 2.163 -0.837
F11 0.834 2.831 -1.972
F12 -0.339 2.854 -0.167
F13 1.712 2.199 -0.111
H14 0.527 -1.784 -1.516
H15 1.433 0.522 -2.837
H16 2.113 -0.094 -1.330
H17 -0.746 0.857 -1.773
H18 -2.347 -0.065 -0.440
H19 -3.054 -1.317 1.563
H20 -1.383 -1.959 3.276
H21 0.992 -1.341 2.964
H22 1.696 -0.094 0.968